Geometry and vibrations (calculated, gas phase, Å, at the energy minimum)

Cc1ccc(/C=N\O)c(C=O)c1, C9H9NO2:

Frequencies (harmonic, cm-1): 9, 60, 87, 113, 167, 194, 219, 278, 330, 359, 406, 437, 448, 475, 530, 603, 628, 684, 721, 778, 828, 873, 894, 927, 943, 965, 983, 1021, 1029, 1067, 1130, 1177, 1223, 1252, 1304, 1318, 1341, 1382, 1418, 1427, 1446, 1497, 1502, 1536, 1614, 1657, 1690, 1752, 2994, 3042, 3110, 3133, 3173, 3175, 3186, 3190, 3837
Zero-point energy: 102.3 kcal/mol
Entropy at 298.15 K (vibrations below 60 cm^-1 counted as 60): 441.1 J/(mol K)
Rotational constants (GHz): 1.490, 0.726, 0.530

21
C9H9NO2
H 1.2793 2.7290 0.0754
C 0.5098 -0.3099 -1.1686
H -0.4040 -0.5165 3.2918
H 1.5660 2.6475 -2.3941
H -0.8378 -2.7494 0.8304
O -0.5751 -2.9188 -1.1539
H 2.7674 1.3638 -2.3237
O -2.7512 -1.1667 1.2216
C 1.6965 1.5678 -2.3529
C -0.5526 -2.2838 -0.1238
C -0.2420 -0.1186 1.1228
H 1.3022 1.1377 -3.2710
N -2.0955 -1.0955 2.4541
C 0.2811 1.1744 1.1533
H 0.5927 -0.9226 -2.0570
C 0.8920 1.7194 0.0326
C -0.9149 -0.6153 2.3419
C 1.0122 0.9861 -1.1493
H 0.1903 1.7633 2.0564
H -3.6083 -1.5234 1.4658
C -0.1081 -0.8683 -0.0518

Cc1ccc(/C=N/O)c(NCc2nc(C)cnc2C=O)c1, C15H16N4O2:

Frequencies (harmonic, cm-1): 22, 25, 41, 46, 74, 77, 92, 123, 139, 160, 163, 170, 211, 219, 226, 269, 312, 329, 347, 352, 386, 395, 401, 422, 456, 474, 486, 540, 553, 562, 594, 604, 624, 640, 674, 728, 738, 752, 781, 808, 816, 856, 875, 920, 950, 954, 976, 986, 992, 1002, 1024, 1030, 1054, 1060, 1063, 1107, 1161, 1176, 1213, 1217, 1235, 1262, 1274, 1293, 1306, 1309, 1339, 1355, 1376, 1395, 1413, 1414, 1419, 1444, 1474, 1482, 1485, 1488, 1495, 1497, 1501, 1513, 1573, 1583, 1608, 1622, 1664, 1672, 1756, 2979, 3036, 3050, 3067, 3102, 3113, 3123, 3123, 3132, 3143, 3169, 3181, 3192, 3198, 3524, 3835
Zero-point energy: 183.9 kcal/mol
Entropy at 298.15 K (vibrations below 60 cm^-1 counted as 60): 609.3 J/(mol K)
Rotational constants (GHz): 0.368, 0.271, 0.173

37
C15H16N4O2
C -1.1091 0.6729 -0.7122
O -4.8592 -1.5128 -0.8083
H -1.4724 0.7237 2.5897
H 2.4094 1.8699 -3.3255
N 1.1167 -2.4581 2.3540
H 2.5231 2.1788 -1.5883
N -3.6652 -0.8105 -0.5986
C 3.9661 -0.0971 1.7235
H -5.1461 -1.7044 0.0877
C 0.1156 1.3158 -0.9594
C -0.7947 0.7576 1.7405
C -0.1869 1.1240 -3.3376
H -1.1590 -3.2829 2.6941
C -3.1297 -0.4870 -1.7173
H 0.1632 1.2913 -4.3467
C 2.3437 -1.9825 2.1794
H 3.1623 -2.6852 2.2634
N -1.5757 0.4890 0.5608
C 0.3277 -0.2348 1.9436
C -1.3880 0.4761 -3.1124
C 0.5770 1.5479 -2.2483
H 4.1458 0.7174 2.4232
H 0.7299 1.6261 -0.1262
C -1.8715 0.2312 -1.8235
C 2.5845 -0.6352 1.9106
H 1.7071 3.3296 -2.6406
H -2.3941 -0.0939 0.6661
H -1.9797 0.1350 -3.9526
C 0.1068 -1.5917 2.2354
H 4.7164 -0.8695 1.8741
N 1.5699 0.2290 1.8014
H -3.6282 -0.7703 -2.6423
C -1.2254 -2.2049 2.4784
H -0.3468 1.7500 1.6942
O -2.2833 -1.6175 2.4647
C 1.8789 2.2673 -2.4615
H 4.0707 0.3055 0.7167

Cc1ccc(/C=N\O)c(S)c1, C8H9NOS:

Frequencies (harmonic, cm-1): 26, 49, 94, 164, 175, 193, 242, 255, 310, 388, 407, 438, 446, 458, 534, 603, 675, 699, 727, 825, 859, 892, 897, 919, 940, 947, 984, 1022, 1064, 1088, 1165, 1226, 1246, 1299, 1313, 1343, 1387, 1418, 1426, 1497, 1499, 1524, 1603, 1651, 1691, 2704, 3040, 3108, 3131, 3170, 3176, 3182, 3227, 3842
Zero-point energy: 96.0 kcal/mol
Entropy at 298.15 K (vibrations below 60 cm^-1 counted as 60): 437.3 J/(mol K)
Rotational constants (GHz): 1.271, 0.752, 0.488

20
C8H9NOS
C -0.3522 0.9674 0.6703
C -2.5071 0.2032 -0.3605
H 3.1646 -1.2384 1.7640
C 0.9573 -1.2695 -0.2985
H 3.6072 -1.1516 0.0636
S -1.1728 -2.3066 -1.5993
H -1.9309 -1.4814 -2.3292
C 3.0909 -0.6257 0.8645
N -3.1937 1.2555 -0.6086
C 1.6531 -0.3765 0.5104
C -0.3869 -1.0689 -0.6062
O -2.4069 2.4120 -0.6729
C -1.0658 0.0561 -0.1133
C 0.9803 0.7496 0.9838
H 1.4679 -2.1287 -0.7143
H 1.5064 1.4674 1.5988
H 3.6138 0.3092 1.0560
H -3.1122 -0.6952 -0.3386
H -0.8576 1.8446 1.0422
H -3.0552 3.0775 -0.9122